Acidities, computed (gas phase, 298.15 K, ±2 kJ/mol)

**O=CCC(=O)C=CCS**

ion formed	atom	deprotonation enthalpy (kJ/mol)
O=C[CH-]C(=O)C=CCS	C	1385
O=CCC(=O)C=CC[S-]	S	1412

**O=CCC(=O)C=CCc1ccccc1**

ion formed	atom	deprotonation enthalpy (kJ/mol)
O=C[CH-]C(=O)C=CCc1ccccc1	C	1403

**O=CCC=CC(=O)CC(=O)O**

ion formed	atom	deprotonation enthalpy (kJ/mol)
O=C[CH-]C=CC(=O)CC(=O)O	C	1325
O=CCC=CC(=O)[CH-]C(=O)O	C	1356
O=CCC=CC(=O)CC(=O)[O-]	O	1392

**O=CCC=CC(=O)CC1CC1**

ion formed	atom	deprotonation enthalpy (kJ/mol)
O=C[CH-]C=CC(=O)CC1CC1	C	1385
O=CCC=CC(=O)[CH-]C1CC1	C	1482

**O=CCC=CC(=O)CCl**

ion formed	atom	deprotonation enthalpy (kJ/mol)
O=C[CH-]C=CC(=O)CCl	C	1372
O=CCC=CC(=O)[CH-]Cl	C	1451

**O=CCC=CC(=O)CS**

ion formed	atom	deprotonation enthalpy (kJ/mol)
O=C[CH-]C=CC(=O)CS	C	1370
O=CCC=CC(=O)C[S-]	S	1414
O=CCC=CC(=O)[CH-]S	C	1443